## Computed geometry (gas phase, Å, at the energy minimum)

30
C14H15Cl
H -1.1710 0.8578 0.1997
H 1.8463 -1.3504 2.5032
H 2.3292 2.1324 -0.9519
H -1.6405 3.4257 -0.4573
C 0.3905 -1.1910 0.9391
C -1.5350 2.0827 -2.0551
C -0.4595 -3.7068 1.7985
H 2.1950 -0.2712 -1.1943
H 0.6972 3.1920 0.2535
H 1.0917 -3.5804 3.2680
C -0.2276 1.2598 0.5762
H 1.7010 0.4645 1.0982
Cl -0.9919 -5.2674 2.3323
C -1.1050 -3.0918 0.7328
C 0.6017 -3.0890 2.4408
C 0.8459 0.1674 0.4829
H -1.9301 -3.5896 0.2451
C 1.0176 -1.8352 2.0033
C -0.8901 3.0287 -1.1439
C 0.2562 2.3947 -0.3461
H -0.5116 3.8719 -1.7242
H 1.2038 2.0085 -2.2968
C 1.2640 0.2555 -0.9886
H -1.1855 -1.3638 -0.5159
H -0.3979 1.5918 1.6000
C -0.6766 -1.8402 0.3124
H -2.5025 0.5881 -3.4594
H 0.4826 -0.1851 -1.6103
C 1.3469 1.7603 -1.2454
C -2.0447 1.2800 -2.7970
SMILES: C#CC[C@@H]1CC[C@H](c2ccc(Cl)cc2)C1

28
C10H15O2P
H 1.9445 1.5503 4.9171
C -1.0242 0.1571 -0.4314
H -1.1887 1.9875 1.4686
H 1.6574 -0.1399 4.4560
H 3.3497 3.2129 1.6849
H -3.2501 -3.7102 -5.6482
C 3.3114 2.7240 2.6568
O -3.8228 -1.8541 -3.9721
H -1.9527 -4.2947 -4.5713
C -1.8798 -1.1410 -2.2990
H -1.6096 -3.0280 -5.7394
C -0.8832 -0.8478 -1.4587
C 2.3085 0.7202 4.3094
H 4.3321 2.4999 2.9663
O -1.6907 -2.1040 -3.2651
H 3.3108 0.4504 4.6420
C -0.2213 1.4936 1.4579
H 0.9077 -0.0298 0.3892
H 0.0586 -1.3751 -1.5463
C 0.6973 1.8636 2.3713
C -0.0476 0.4796 0.4397
H 0.4254 2.6437 3.0793
H 2.8634 3.4059 3.3815
C -2.3740 -3.4288 -5.0762
H -1.9776 0.6731 -0.3703
H -2.8542 -0.6767 -2.2923
P 2.3623 1.1546 2.5226
C -2.7527 -2.3863 -4.0723
SMILES: CC(=O)O/C=C/C=C/C=C\P(C)C

28
C10H15O2P
H -4.2002 4.6863 1.0002
C -3.7362 3.0738 2.3064
H 4.6376 -0.8607 -1.4311
C 2.4321 -3.8388 -2.1064
H 0.0766 0.1297 -1.2980
C 4.3107 -1.7927 -1.8890
C 1.6142 -1.2481 -1.5858
O -3.6317 2.8928 3.4871
H -5.3735 3.3792 0.9915
C -0.1623 0.0548 1.4211
H -0.1010 -0.0981 2.4923
C -1.1805 0.9793 0.9732
H 5.1246 -2.5136 -1.8145
H 3.1954 -4.6109 -2.0117
H 2.3768 -3.5217 -3.1492
C -4.7238 3.9724 1.6318
C 0.7657 -0.5480 -0.8069
P 2.8461 -2.4413 -0.9848
H -1.3073 1.1858 -0.0806
H 1.4752 -4.2685 -1.8146
C -1.9863 1.5948 1.8434
H -1.9569 1.4703 2.9153
O -2.9462 2.4643 1.3762
H 4.0907 -1.6147 -2.9429
H 1.5607 -1.0945 -2.6619
C 0.7019 -0.6278 0.6388
H 1.4077 -1.2936 1.1178
H -5.3098 4.4894 2.3824
SMILES: CC(=O)O/C=C/C=C\C=C/P(C)C

28
C10H15O2P
H 2.1372 0.9004 -5.3703
C -0.2164 -0.0934 -2.6267
H -2.7447 0.4541 1.1193
H 0.3187 -0.0365 1.4329
C -0.3281 -0.0271 -1.2879
C 0.9216 0.1217 6.1286
C -0.2873 0.3131 5.2688
H 1.4552 1.9647 -4.1384
H 1.3003 -0.8902 6.0004
H 0.7429 -2.6442 -4.0077
O -1.3946 0.5744 5.6476
C 0.8950 -1.7305 -4.5795
C 1.3208 1.0174 -4.6579
H -2.4600 0.3072 -1.2257
H 0.5719 -0.1426 -0.6944
H 1.7025 -1.9042 -5.2906
C -1.5832 0.1954 -0.5992
O 0.0404 0.1435 3.9550
C -1.7452 0.2781 0.7390
H 0.3765 1.0409 -5.2041
H 0.6552 0.2931 7.1649
C -0.9754 0.2733 3.0360
H -1.1119 0.0228 -3.2371
P 1.3759 -0.3646 -3.4445
H -1.9532 0.4673 3.4506
C -0.7022 0.1548 1.7334
H -0.0173 -1.4983 -5.1315
H 1.7054 0.8096 5.8191
SMILES: CC(=O)O/C=C/C=C\C=C\P(C)C